## Calculated conformers (isolated molecules, atoms numbered as in the SMILES, hydrogens last, machine-learned potential, ±0.1 kcal/mol)

### OCC[C@@]12CCCC[C@H]1CC2

| conformer | shape | ΔE (kcal/mol) |
| --- | --- | --- |
| 1 | H12-O1-C2-C3 178°; O1-C2-C3-C4 172°; C2-C3-C4-C5 64°; C3 on C4 axial; C11 on C4 equatorial; C10 on C9 equatorial | 0.00 |
| 2 | H12-O1-C2-C3 -59°; O1-C2-C3-C4 176°; C2-C3-C4-C5 64°; C3 on C4 axial; C11 on C4 equatorial; C10 on C9 equatorial | 0.05 |
| 3 | H12-O1-C2-C3 -61°; O1-C2-C3-C4 57°; C2-C3-C4-C5 53°; C3 on C4 axial; C11 on C4 equatorial; C10 on C9 equatorial | 0.23 |
| 4 | H12-O1-C2-C3 -63°; O1-C2-C3-C4 -80°; C2-C3-C4-C5 65°; C3 on C4 axial; C11 on C4 equatorial; C10 on C9 equatorial | 0.78 |
| 5 | H12-O1-C2-C3 -180°; O1-C2-C3-C4 -177°; C2-C3-C4-C5 -173°; C3 on C4 axial; C11 on C4 equatorial; C10 on C9 equatorial | 2.37 |

### N#C[C@@H]1NC[C@@H](S(N)(=O)=O)[C@@H]2CCC[C@@H](C=O)[C@H]21

| conformer | shape | ΔE (kcal/mol) |
| --- | --- | --- |
| 1 | C5-C6-S7-N8 -50°; C6-S7-N8-H24 114°; C14-C15-C16-O17 124°; C2 on C3 equatorial; S7 on C6 equatorial; C12 on C11 equatorial; C15 on C18 equatorial; C6 on C11 equatorial; C16 on C15 axial; C3 on C18 equatorial | 0.00 |
| 2 | C5-C6-S7-N8 73°; C6-S7-N8-H24 115°; C14-C15-C16-O17 122°; C2 on C3 equatorial; S7 on C6 equatorial; C12 on C11 equatorial; C15 on C18 equatorial; C6 on C11 equatorial; C16 on C15 axial; C3 on C18 equatorial | 0.46 |
| 3 | C5-C6-S7-N8 -154°; C6-S7-N8-H24 -120°; C14-C15-C16-O17 122°; C2 on C3 equatorial; S7 on C6 equatorial; C12 on C11 equatorial; C15 on C18 equatorial; C6 on C11 equatorial; C16 on C15 axial; C3 on C18 equatorial | 0.52 |
| 4 | C5-C6-S7-N8 -155°; C6-S7-N8-H24 117°; C14-C15-C16-O17 122°; C2 on C3 equatorial; S7 on C6 equatorial; C12 on C11 equatorial; C15 on C18 equatorial; C6 on C11 equatorial; C16 on C15 axial; C3 on C18 equatorial | 1.19 |

### N#C[C@@H]1NC[C@@H](S(N)(=O)=O)[C@H]2CCC[C@@H](C=O)[C@@H]21

| conformer | shape | ΔE (kcal/mol) |
| --- | --- | --- |
| 1 | C5-C6-S7-N8 79°; C6-S7-N8-H24 160°; C14-C15-C16-O17 114°; C2 on C3 axial; S7 on C6 axial; C12 on C11 equatorial; C15 on C18 equatorial; C6 on C11 equatorial; C16 on C15 equatorial; C3 on C18 equatorial | 0.00 |
| 2 | C5-C6-S7-N8 -57°; C6-S7-N8-H24 117°; C14-C15-C16-O17 116°; C2 on C3 axial; S7 on C6 axial; C12 on C11 equatorial; C15 on C18 equatorial; C6 on C11 equatorial; C16 on C15 equatorial; C3 on C18 equatorial | 0.36 |
| 3 | C5-C6-S7-N8 -32°; C6-S7-N8-H24 107°; C14-C15-C16-O17 117°; C2 on C3 axial; S7 on C6 axial; C12 on C11 equatorial; C15 on C18 equatorial; C6 on C11 equatorial; C16 on C15 equatorial; C3 on C18 equatorial | 1.15 |
| 4 | C5-C6-S7-N8 -159°; C6-S7-N8-H24 -117°; C14-C15-C16-O17 115°; C2 on C3 axial; S7 on C6 axial; C12 on C11 equatorial; C15 on C18 equatorial; C6 on C11 equatorial; C16 on C15 equatorial; C3 on C18 equatorial | 1.30 |

### N#C[C@@H]1NC[C@H](S(N)(=O)=O)[C@@H]2CCC[C@@H](C=O)[C@@H]21

| conformer | shape | ΔE (kcal/mol) |
| --- | --- | --- |
| 1 | C5-C6-S7-N8 70°; C6-S7-N8-H24 108°; C14-C15-C16-O17 133°; C2 on C3 axial; S7 on C6 equatorial; C12 on C11 axial; C15 on C18 equatorial; C6 on C11 equatorial; C16 on C15 axial; C3 on C18 axial | 0.00 |
| 2 | C5-C6-S7-N8 -174°; C6-S7-N8-H24 121°; C14-C15-C16-O17 131°; C2 on C3 axial; S7 on C6 equatorial; C12 on C11 axial; C15 on C18 equatorial; C6 on C11 equatorial; C16 on C15 axial; C3 on C18 axial | 0.98 |
| 3 | C5-C6-S7-N8 70°; C6-S7-N8-H24 -126°; C14-C15-C16-O17 -8°; C2 on C3 axial; S7 on C6 equatorial; C12 on C11 axial; C15 on C18 equatorial; C6 on C11 equatorial; C16 on C15 axial; C3 on C18 axial | 1.39 |
| 4 | C5-C6-S7-N8 -173°; C6-S7-N8-H24 117°; C14-C15-C16-O17 -6°; C2 on C3 axial; S7 on C6 equatorial; C12 on C11 axial; C15 on C18 equatorial; C6 on C11 equatorial; C16 on C15 axial; C3 on C18 axial | 2.25 |
| 5 | C5-C6-S7-N8 -50°; C6-S7-N8-H24 121°; C14-C15-C16-O17 131° | 4.27 |

### CS[C@@H]1N[C@@H]2CCCN[C@H]2[C@@H](CCO)[C@@H]1CC(=O)c1ccccc1

| conformer | shape | ΔE (kcal/mol) |
| --- | --- | --- |
| 1 | C1-S2-C3-N4 -67°; C10-C11-C12-C13 -100°; C11-C12-C13-O14 -179°; C12-C13-O14-H44 63°; C11-C15-C16-C17 64°; S2 on C3 equatorial; C6 on C5 equatorial; N9 on C10 equatorial; C12 on C11 axial; C16 on C15 axial; N4 on C5 equatorial; C11 on C10 equatorial | 0.00 |
| 2 | C1-S2-C3-N4 178°; C10-C11-C12-C13 -179°; C11-C12-C13-O14 -83°; C12-C13-O14-H44 -72°; C11-C15-C16-C17 43°; S2 on C3 equatorial; C6 on C5 equatorial; N9 on C10 equatorial; C12 on C11 axial; C16 on C15 axial; N4 on C5 equatorial; C11 on C10 equatorial | 1.24 |
| 3 | C1-S2-C3-N4 -67°; C10-C11-C12-C13 -65°; C11-C12-C13-O14 84°; C12-C13-O14-H44 -63°; C11-C15-C16-C17 150°; S2 on C3 equatorial; C6 on C5 equatorial; N9 on C10 equatorial; C12 on C11 axial; C16 on C15 axial; N4 on C5 equatorial; C11 on C10 equatorial; hydrogen bond O14-H···N9 1.86 Å | 3.78 |
| 4 | C1-S2-C3-N4 57°; C10-C11-C12-C13 70°; C11-C12-C13-O14 -100°; C12-C13-O14-H44 51°; C11-C15-C16-C17 177°; hydrogen bond O14-H···N9 1.91 Å | 5.69 |
| 5 | C1-S2-C3-N4 57°; C10-C11-C12-C13 -62°; C11-C12-C13-O14 -177°; C12-C13-O14-H44 -70°; C11-C15-C16-C17 178° | 6.54 |

### CS[C@@H]1N[C@@H]2CCCN[C@H]2[C@@H](CCO)[C@H]1CC(=O)c1ccccc1

| conformer | shape | ΔE (kcal/mol) |
| --- | --- | --- |
| 1 | C1-S2-C3-N4 56°; C10-C11-C12-C13 -109°; C11-C12-C13-O14 -66°; C12-C13-O14-H44 174°; C11-C15-C16-C17 -145° | 0.00 |
| 2 | C1-S2-C3-N4 -68°; C10-C11-C12-C13 -57°; C11-C12-C13-O14 -42°; C12-C13-O14-H44 73°; C11-C15-C16-C17 -146°; hydrogen bond O14-H···N9 2.06 Å | 1.95 |
| 3 | C1-S2-C3-N4 64°; C10-C11-C12-C13 -72°; C11-C12-C13-O14 70°; C12-C13-O14-H44 -179°; C11-C15-C16-C17 -173°; hydrogen bond N9-H···O14 2.19 Å | 1.96 |
| 4 | C1-S2-C3-N4 -164°; C10-C11-C12-C13 -166°; C11-C12-C13-O14 -75°; C12-C13-O14-H44 179°; C11-C15-C16-C17 -157° | 2.54 |
| 5 | C1-S2-C3-N4 -81°; C10-C11-C12-C13 -117°; C11-C12-C13-O14 179°; C12-C13-O14-H44 -64°; C11-C15-C16-C17 -70° | 3.67 |